Calculated enthalpies of isomers (isolated molecules, 298.15 K)

**C4H4FN3O2 (±0.02 eV)**

isomer,ΔH relative to the lowest isomer listed (eV)
CO/N=C/c1nonc1F,4.055
O=[N+]([O-])c1cc(CF)n[nH]1,2.888
O=CCOc1n[nH]c(F)n1,0.593
NC(=O)Nc1oncc1F,0.521
COC(=O)c1nnc(F)[nH]1,0.000

**C4H9NO2 (±0.007 eV)**

isomer,ΔH relative to the lowest isomer listed (eV)
COC/C=[N+](\C)[O-],0.195
COC/C=[N+](/C)[O-],0.000

**C17H26N2O4 (±0.014 eV)**

isomer,ΔH relative to the lowest isomer listed (eV)
C=Cn1cc(OC)c(C)c1O[C@]1(C(C)=O)CCO[C@@H](N(C)C)C1,0.077
C=Cn1cc(OC)c(C)c1O[C@]1(C(C)=O)CCO[C@H](N(C)C)C1,0.000

**C5H8O3S (±0.008 eV)**

isomer,ΔH relative to the lowest isomer listed (eV)
COC(=O)CO/C=C/S,0.030
COC(=O)CO/C=C\S,0.000